# Computed conformers (isolated molecules, atoms numbered as in the SMILES, hydrogens last, from a machine-learned potential, ±0.004 eV)

## OCCc1nn[nH]c1NO

| conformer | shape | relative energy (eV) |
| --- | --- | --- |
| 1 | H11-O1-C2-C3 176°; O1-C2-C3-C4 -64°; C2-C3-C4-N5 -107°; N7-C8-N9-O10 22°; C8-N9-O10-H18 -128°; hydrogen bond N9-H···O1 2.10 Å | 0.000 |
| 2 | H11-O1-C2-C3 60°; O1-C2-C3-C4 -67°; C2-C3-C4-N5 28°; N7-C8-N9-O10 7°; C8-N9-O10-H18 -125°; hydrogen bond O1-H···N5 2.07 Å | 0.066 |
| 3 | H11-O1-C2-C3 96°; O1-C2-C3-C4 -61°; C2-C3-C4-N5 -105°; N7-C8-N9-O10 -70°; C8-N9-O10-H18 133° | 0.079 |
| 4 | H11-O1-C2-C3 83°; O1-C2-C3-C4 -61°; C2-C3-C4-N5 -106°; N7-C8-N9-O10 -153°; C8-N9-O10-H18 -90°; hydrogen bond O10-H···O1 1.92 Å | 0.115 |

## OCCc1nnc2c(n1)CCC[C@H]2/C=N/O

| conformer | shape | relative energy (eV) |
| --- | --- | --- |
| 1 | H17-O1-C2-C3 66°; O1-C2-C3-C4 -66°; C2-C3-C4-N5 13°; C12-C13-C14-N15 -2°; C14-N15-O16-H30 -179°; hydrogen bond O1-H···N5 2.12 Å | 0.000 |
| 2 | H17-O1-C2-C3 66°; O1-C2-C3-C4 -66°; C2-C3-C4-N5 13°; C12-C13-C14-N15 -103°; C14-N15-O16-H30 177°; hydrogen bond O1-H···N5 2.12 Å | 0.007 |
| 3 | H17-O1-C2-C3 54°; O1-C2-C3-C4 -72°; C2-C3-C4-N5 -141°; C12-C13-C14-N15 -4°; C14-N15-O16-H30 -180°; hydrogen bond O1-H···N9 2.08 Å | 0.029 |
| 4 | H17-O1-C2-C3 -66°; O1-C2-C3-C4 67°; C2-C3-C4-N5 -15°; C12-C13-C14-N15 -111°; C14-N15-O16-H30 178°; hydrogen bond O1-H···N5 2.12 Å | 0.046 |
| 5 | H17-O1-C2-C3 45°; O1-C2-C3-C4 54°; C2-C3-C4-N5 -104°; C12-C13-C14-N15 -2°; C14-N15-O16-H30 -179° | 0.102 |

## OCCc1nnc2c(n1)CCC[C@H]2/C=N\O

| conformer | shape | relative energy (eV) |
| --- | --- | --- |
| 1 | H17-O1-C2-C3 -66°; O1-C2-C3-C4 67°; C2-C3-C4-N5 -14°; C12-C13-C14-N15 -77°; C14-N15-O16-H30 -177°; hydrogen bond O1-H···N5 2.12 Å | 0.000 |
| 2 | H17-O1-C2-C3 51°; O1-C2-C3-C4 -71°; C2-C3-C4-N5 -135°; C12-C13-C14-N15 -78°; C14-N15-O16-H30 -176°; hydrogen bond O1-H···N9 2.07 Å | 0.031 |
| 3 | H17-O1-C2-C3 -60°; O1-C2-C3-C4 70°; C2-C3-C4-N5 154°; C12-C13-C14-N15 -76°; C14-N15-O16-H30 -176°; hydrogen bond O1-H···N9 2.10 Å | 0.062 |
| 4 | H17-O1-C2-C3 -49°; O1-C2-C3-C4 71°; C2-C3-C4-N5 134°; C12-C13-C14-N15 70°; C14-N15-O16-H30 177°; hydrogen bond O1-H···N9 2.06 Å | 0.081 |

## OCCc1nnn(CO)n1

| conformer | shape | relative energy (eV) |
| --- | --- | --- |
| 1 | H11-O1-C2-C3 64°; O1-C2-C3-C4 -68°; C2-C3-C4-N5 27°; N6-N7-C8-O9 -104°; N7-C8-O9-H18 -70°; hydrogen bond O1-H···N5 2.13 Å | 0.000 |
| 2 | H11-O1-C2-C3 -62°; O1-C2-C3-C4 68°; C2-C3-C4-N5 -28°; N6-N7-C8-O9 -104°; N7-C8-O9-H18 -70°; hydrogen bond O1-H···N5 2.13 Å | 0.001 |
| 3 | H11-O1-C2-C3 62°; O1-C2-C3-C4 -67°; C2-C3-C4-N5 29°; N6-N7-C8-O9 -86°; N7-C8-O9-H18 72°; hydrogen bond O1-H···N5 2.12 Å | 0.011 |
| 4 | H11-O1-C2-C3 -65°; O1-C2-C3-C4 66°; C2-C3-C4-N5 164°; N6-N7-C8-O9 89°; N7-C8-O9-H18 -71°; hydrogen bond O1-H···N10 2.19 Å | 0.045 |
| 5 | H11-O1-C2-C3 -61°; O1-C2-C3-C4 67°; C2-C3-C4-N5 156°; N6-N7-C8-O9 -101°; N7-C8-O9-H18 -71°; hydrogen bond O1-H···N10 2.16 Å | 0.047 |